## Conformers, calculated (gas phase, atoms numbered as in the SMILES, hydrogens last, machine-learned potential, ±0.4 kJ/mol)

### CC(=O)N[C@H]1O[C@H]1C(N)=O

{"conformer": "1", "shape": "C1-C2-N4-C5 -178°; C2-N4-C5-O6 125°; O6-C7-C8-N9 -143°; C7-C8-N9-H17 8°; hydrogen bond N4-H···O10 2.03 Å", "energy_above_the_lowest_kj_per_mol": 0.0}
{"conformer": "2", "shape": "C1-C2-N4-C5 -173°; C2-N4-C5-O6 120°; O6-C7-C8-N9 -143°; C7-C8-N9-H17 179°; hydrogen bond N4-H···O10 2.03 Å", "energy_above_the_lowest_kj_per_mol": 0.0}
{"conformer": "3", "shape": "C1-C2-N4-C5 -179°; C2-N4-C5-O6 126°; O6-C7-C8-N9 -144°; C7-C8-N9-H17 9°; hydrogen bond N4-H···O10 2.04 Å", "energy_above_the_lowest_kj_per_mol": 0.1}
{"conformer": "4", "shape": "C1-C2-N4-C5 12°; C2-N4-C5-O6 94°; O6-C7-C8-N9 9°; C7-C8-N9-H17 -173°", "energy_above_the_lowest_kj_per_mol": 4.2}

### CC(=O)N[C@H]1O[C@@H]1C1CCC1

{"conformer": "1", "shape": "C1-C2-N4-C5 -174°; C2-N4-C5-O6 115°; O6-C7-C8-C9 64°", "energy_above_the_lowest_kj_per_mol": 0.0}
{"conformer": "2", "shape": "C1-C2-N4-C5 -175°; C2-N4-C5-O6 120°; O6-C7-C8-C9 -172°", "energy_above_the_lowest_kj_per_mol": 3.7}
{"conformer": "3", "shape": "C1-C2-N4-C5 -176°; C2-N4-C5-O6 123°; O6-C7-C8-C9 85°", "energy_above_the_lowest_kj_per_mol": 3.9}
{"conformer": "4", "shape": "C1-C2-N4-C5 -180°; C2-N4-C5-O6 -123°; O6-C7-C8-C9 65°", "energy_above_the_lowest_kj_per_mol": 5.1}

### CC(=O)N[C@H]1O[C@H]1CC#N

{"conformer": "1", "shape": "C1-C2-N4-C5 173°; C2-N4-C5-O6 -128°; O6-C7-C8-C9 34°", "energy_above_the_lowest_kj_per_mol": 0.0}
{"conformer": "2", "shape": "C1-C2-N4-C5 -175°; C2-N4-C5-O6 -135°; O6-C7-C8-C9 -81°", "energy_above_the_lowest_kj_per_mol": 2.9}
{"conformer": "3", "shape": "C1-C2-N4-C5 175°; C2-N4-C5-O6 101°; O6-C7-C8-C9 141°", "energy_above_the_lowest_kj_per_mol": 4.6}
{"conformer": "4", "shape": "C1-C2-N4-C5 -173°; C2-N4-C5-O6 143°; O6-C7-C8-C9 168°", "energy_above_the_lowest_kj_per_mol": 6.4}
{"conformer": "5", "shape": "C1-C2-N4-C5 -4°; C2-N4-C5-O6 81°; O6-C7-C8-C9 154°", "energy_above_the_lowest_kj_per_mol": 8.3}

### CC(=O)N[C@H]1O[C@@H]1CC#N

{"conformer": "1", "shape": "C1-C2-N4-C5 -173°; C2-N4-C5-O6 114°; O6-C7-C8-C9 -168°", "energy_above_the_lowest_kj_per_mol": 0.0}
{"conformer": "2", "shape": "C1-C2-N4-C5 -178°; C2-N4-C5-O6 -114°; O6-C7-C8-C9 -49°", "energy_above_the_lowest_kj_per_mol": 1.3}
{"conformer": "3", "shape": "C1-C2-N4-C5 -180°; C2-N4-C5-O6 -158°; O6-C7-C8-C9 80°", "energy_above_the_lowest_kj_per_mol": 5.3}
{"conformer": "4", "shape": "C1-C2-N4-C5 11°; C2-N4-C5-O6 87°; O6-C7-C8-C9 -164°", "energy_above_the_lowest_kj_per_mol": 5.8}